Reaction enthalpies from bond strengths, computed (isolated molecules, 298.15 K, bond dissociation enthalpies in kJ/mol, from a machine-learned potential, ±2 kJ/mol)

C=CC=C(C=O)C(=O)OC + S -> C=CC=C(S)C=O + COC=O; broken C-C in C=CC=C(C=O)C(=O)OC 436, S-H in S 380; formed C-S in C=CC=C(S)C=O 386, C-H in COC=O 416; ΔH 816 - 802 = 14 kJ/mol